# Reaction thermochemistry, computed (gas phase, 298.15 K, ±3 kJ/mol)

reaction: type, reaction enthalpy (kJ/mol), ΔG (kJ/mol), log10 K
CCC1CCC(C)C(C)C1 + ClCl → CCC1CC(C)C(C)C(Cl)C1 + Cl: chlorination of a saturated carbon, -134, -132, 23.1
CC(C)(C)c1nc(C(=O)O)c[nH]1 + CO → COC(=O)c1c[nH]c(C(C)(C)C)n1 + O: esterification with methanol, -13, -8, 1.5